## Proton affinities of COCNC(=O)c1cccc(CN)c1 (computed, isolated molecules, 298.15 K, ±0.6 kcal/mol)

ion formed: atom; proton affinity (kcal/mol)
COCNC(=[OH+])c1cccc(CN)c1: O; 221.2
COCNC(=O)c1cccc(C[NH3+])c1: N; 219.8